# Computed enthalpies of isomers (gas phase, 298.15 K)

## C15H15N (±0.7 kcal/mol)

| isomer | relative enthalpy (kcal/mol) |
| --- | --- |
| N#CC/C=C/C=C/C=C/Cc1ccccc1 | 0.0 |
| CC#C/C=C/C=C/C=C/c1ccc(N)cc1 | 22.3 |

## C4H4BrNO (±0.17 kcal/mol)

| isomer | relative enthalpy (kcal/mol) |
| --- | --- |
| N#CC[C@@H]1O[C@@H]1Br | 0.0 |
| N#CC[C@@H]1O[C@H]1Br | 0.4 |